Computed electron affinities of radicals (gas phase, 298.15 K, ±0.6 kcal/mol):

radical: anion; electron affinity (kcal/mol)
- [CH2]C(=O)NC=Cc1ccncc1: [CH2-]C(=O)NC=Cc1ccncc1; 55.1
- CC(=O)[N]C=Cc1ccncc1: CC(=O)[N-]C=Cc1ccncc1; 65.5
- [CH2]C(=O)Oc1cc(C(C)C)cc(C2CC2)c1: [CH2-]C(=O)Oc1cc(C(C)C)cc(C2CC2)c1; 50.4
- [NH]C(=O)C1CCCC(C2CC2)N1: [NH-]C(=O)C1CCCC(C2CC2)N1; 65.8
- NC(=O)C1CCCC(C2CC2)[N]1: NC(=O)C1CCCC(C2CC2)[N-]1; 35.7
- C=CC=C([NH])C=O: C=CC=C([NH-])C=O; 44.4
- [CH2]C(=O)Nc1[nH]ncc1CC=NO: [CH2-]C(=O)Nc1[nH]ncc1CC=NO; 51.0
- CC(=O)[N]c1[nH]ncc1CC=NO: CC(=O)[N-]c1[nH]ncc1CC=NO; 68.7
- CC(=O)NC1=C(CC=NO)C=N[N]1: CC(=O)Nc1[n-]ncc1CC=NO; 69.1
- [NH]CC1CC(Cc2ccccc2)OC1=O: [NH-]CC1CC(Cc2ccccc2)OC1=O; 31.1
- NC[C]1CC(Cc2ccccc2)OC1=O: NC[C-]1CC(Cc2ccccc2)OC1=O; 41.7